Proton affinities (calculated, isolated molecules, 298.15 K, from a machine-learned potential, ±2 kJ/mol)

COc1nc(S)c[nH]1

{"ion_formed": "COc1[nH]cc(S)[nH+]1", "atom": "N", "proton_affinity_kj_per_mol": 940}
{"ion_formed": "COc1nc([SH2+])c[nH]1", "atom": "S", "proton_affinity_kj_per_mol": 818}
{"ion_formed": "C[OH+]c1nc(S)c[nH]1", "atom": "O", "proton_affinity_kj_per_mol": 727}

COc1nc([N+](=O)[O-])c[nH]1

{"ion_formed": "COc1[nH]cc([N+](=O)[O-])[nH+]1", "atom": "N", "proton_affinity_kj_per_mol": 884}
{"ion_formed": "C[OH+]c1nc([N+](=O)[O-])c[nH]1", "atom": "O", "proton_affinity_kj_per_mol": 684}

COc1ncc[nH]1

{"ion_formed": "COc1[nH]cc[nH+]1", "atom": "N", "proton_affinity_kj_per_mol": 947}
{"ion_formed": "C[OH+]c1ncc[nH]1", "atom": "O", "proton_affinity_kj_per_mol": 737}

CS(=O)(=O)c1c[nH]c(-c2ccccc2)n1

{"ion_formed": "CS(=O)(=O)c1c[nH]c(-c2ccccc2)[nH+]1", "atom": "N", "proton_affinity_kj_per_mol": 934}
{"ion_formed": "CS(=O)(=[OH+])c1c[nH]c(-c2ccccc2)n1", "atom": "O", "proton_affinity_kj_per_mol": 860}

CS(=O)(=O)c1c[nH]c(C#N)n1

{"ion_formed": "CS(=O)(=O)c1c[nH]c(C#N)[nH+]1", "atom": "N", "proton_affinity_kj_per_mol": 847}
{"ion_formed": "CS(=O)(=[OH+])c1c[nH]c(C#N)n1", "atom": "O", "proton_affinity_kj_per_mol": 807}
{"ion_formed": "CS(=O)(=O)c1c[nH]c(C#[NH+])n1", "atom": "N", "proton_affinity_kj_per_mol": 755}

CS(=O)(=O)c1c[nH]c(C(F)(F)F)n1

{"ion_formed": "CS(=O)(=O)c1c[nH]c(C(F)(F)F)[nH+]1", "atom": "N", "proton_affinity_kj_per_mol": 861}
{"ion_formed": "CS(=O)(=[OH+])c1c[nH]c(C(F)(F)F)n1", "atom": "O", "proton_affinity_kj_per_mol": 818}